Reaction thermochemistry, calculated (gas phase, 298.15 K, from a machine-learned potential, ±3 kJ/mol)

reaction                                                                      type                                             reaction enthalpy (kJ/mol)
COC(=O)CN=CCC(C)C + C -> CCN=CCC(C)C + COC=O                                  exchange of groups with methane                  29.5
COC(=O)CN=CCC(C)C + ClCl -> COC(=O)CN=CCC(C)CCl + Cl                          chlorination of a saturated carbon               -117.4
COC(=O)CN=CCC(C)C + C -> CC(C)C + CC=NCC(=O)OC                                exchange of groups with methane                  12.6
COC(=O)CN=CCC(C)C + [H][H] -> COC(=O)CNCCC(C)C                                hydrogenation of the C=N bond                    -84.2
COC(=O)C(N)Cc1ccccc1 + O[N+](=O)[O-] -> COC(=O)C(N)Cc1ccccc1[N+](=O)[O-] + O  nitration of the aromatic ring with nitric acid  -116.0
COC(=O)C(N)Cc1ccccc1 + O -> CO + NC(Cc1ccccc1)C(=O)O                          hydrolysis of the C(=O)-O bond                   18.9
COC(=O)C(N)Cc1ccccc1 + ClCl -> COC(=O)C(N)Cc1cccc(Cl)c1 + Cl                  chlorination of the aromatic ring                -123.5
COC(=O)C(N)Cc1ccccc1 + ClCl -> COC(=O)C(N)(Cl)Cc1ccccc1 + Cl                  chlorination of a saturated carbon               -136.6
C=CC1CCN(OC)CC1 + Br -> CON1CCC(CCBr)CC1                                      addition of hydrogen bromide to the C=C bond     -77.2
C=CC1CCN(OC)CC1 + ClCl -> C=CC1CCN(OC)CC1Cl + Cl                              chlorination of a saturated carbon               -133.0
C=CC1CCN(OC)CC1 + C=CC=C -> CON1CCC(C2CC=CCC2)CC1                             Diels-Alder reaction with 1,3-butadiene          -164.6
C=CC1CCN(OC)CC1 + Br -> CON1CCC(C(C)Br)CC1                                    addition of hydrogen bromide to the C=C bond     -85.3
CC(N)(O)C1CCC1 + [H][H] -> CCC(C)C(C)(N)O                                     opening of the four-membered ring with hydrogen  -138.7
CC(N)(O)C1CCC1 + C -> CC + NC(O)C1CCC1                                        exchange of groups with methane                  31.8
CC(N)(O)C1CCC1 -> CC(N)=C1CCC1 + O                                            loss of water                                    55.3
CC(N)(O)C1CCC1 + ClCl -> CC(N)(O)C1(Cl)CCC1 + Cl                              chlorination of a saturated carbon               -138.6